Calculated bonds broken and formed (isolated molecules, 298.15 K, bond dissociation enthalpies in kJ/mol, machine-learned potential, ±2 kJ/mol):

CCC=CS + BrBr -> SC=CCBr + CBr; broken C-C in CCC=CS 303, Br-Br in BrBr 192; formed C-Br in SC=CCBr 225, C-Br in CBr 294; ΔH 495 - 519 = -24 kJ/mol

CN(C)c1cccc(S(C)(=O)=O)c1 + ClCl -> CN(C)c1cccc(S(=O)(=O)CCl)c1 + Cl; broken C-H in CN(C)c1cccc(S(C)(=O)=O)c1 437, Cl-Cl in ClCl 242; formed C-Cl in CN(C)c1cccc(S(=O)(=O)CCl)c1 345, H-Cl in Cl 431; ΔH 679 - 776 = -97 kJ/mol

CCCC(=O)Br + N -> NCCC(=O)Br + C; broken C-C in CCCC(=O)Br 378, N-H in N 449; formed C-N in NCCC(=O)Br 364, C-H in C 438; ΔH 827 - 802 = 25 kJ/mol

CC(CC#N)CC(=O)O + N -> CC(N)CC#N + CC(=O)O; broken C-C in CC(CC#N)CC(=O)O 364, N-H in N 449; formed C-N in CC(N)CC#N 369, C-H in CC(=O)O 413; ΔH 813 - 782 = 31 kJ/mol